Calculated isomers of C4H9NO2 (gas phase, 298.15 K, ±0.7 kJ/mol)

{"isomer": "C/N=C(/O)COC", "delta_h_relative_to_the_lowest_isomer_listed_kj_per_mol": 8.8}
{"isomer": "C/N=C(\\O)COC", "delta_h_relative_to_the_lowest_isomer_listed_kj_per_mol": 0.0}